Acidities of FC(F)(F)Oc1cccc(C#Cc2cn[nH]c2)c1 (computed, gas phase, 298.15 K, ±0.7 kcal/mol)

{"ion_formed": "FC(F)(F)Oc1cccc(C#Cc2cn[n-]c2)c1", "atom": "N", "deprotonation_enthalpy_kcal_per_mol": 338.1}